Vibrations of C#CC1CCC(=O)CC1, C8H10O, computed (gas phase, harmonic):

Frequencies (harmonic, cm-1): 69, 131, 143, 217, 298, 379, 402, 429, 495, 553, 610, 651, 652, 697, 770, 772, 821, 910, 935, 964, 1007, 1044, 1079, 1121, 1145, 1163, 1215, 1259, 1279, 1324, 1329, 1353, 1378, 1378, 1390, 1469, 1481, 1492, 1505, 1775, 2168, 3036, 3039, 3043, 3044, 3058, 3100, 3101, 3124, 3126, 3461
Zero-point energy: 100.6 kcal/mol
Entropy at 298.15 K (vibrations below 60 cm^-1 counted as 60): 375.0 J/(mol K)
Rotational constants (GHz): 2.891, 1.226, 1.145